Vibrations (computed, isolated molecules, harmonic):

CC(C)c1ccccc1CCC[C@@H](CO)[C@H]1CN[C@H](F)NC1, C18H29FN2O:

Harmonic vibrations (cm^-1): 16, 30, 41, 54, 63, 69, 85, 106, 132, 139, 170, 188, 198, 218, 230, 237, 241, 250, 270, 273, 283, 291, 336, 362, 395, 402, 410, 441, 483, 491, 502, 523, 551, 572, 574, 575, 621, 627, 732, 751, 768, 774, 796, 812, 840, 853, 887, 901, 914, 916, 924, 932, 964, 972, 974, 998, 1002, 1004, 1042, 1050, 1060, 1070, 1085, 1092, 1098, 1103, 1120, 1125, 1137, 1142, 1144, 1151, 1171, 1177, 1186, 1212, 1213, 1217, 1234, 1251, 1269, 1282, 1306, 1313, 1322, 1332, 1333, 1342, 1343, 1353, 1371, 1377, 1382, 1389, 1392, 1399, 1402, 1403, 1413, 1418, 1420, 1422, 1472, 1485, 1489, 1492, 1495, 1497, 1498, 1502, 1505, 1509, 1511, 1513, 1517, 1531, 1625, 1653, 2974, 3008, 3011, 3020, 3026, 3028, 3032, 3035, 3037, 3046, 3050, 3064, 3065, 3071, 3084, 3092, 3093, 3102, 3103, 3106, 3111, 3115, 3164, 3171, 3188, 3203, 3488, 3491, 3846
Zero-point energy: 285.0 kcal/mol
Entropy at 298.15 K (vibrations below 60 cm^-1 counted as 60): 652.8 J/(mol K)
Rotational constants (GHz): 0.362, 0.160, 0.129

CC(C)c1ccccc1Cc1ccc(B(O)O)cc1, C16H19BO2:

Harmonic vibrations (cm^-1): 22, 32, 39, 49, 69, 95, 112, 140, 197, 203, 234, 253, 256, 271, 309, 324, 358, 389, 402, 432, 461, 469, 483, 496, 525, 553, 573, 581, 619, 648, 664, 684, 729, 745, 769, 774, 817, 844, 852, 868, 891, 913, 932, 942, 966, 969, 974, 995, 998, 1002, 1029, 1041, 1054, 1089, 1106, 1125, 1134, 1142, 1177, 1183, 1194, 1209, 1211, 1229, 1254, 1294, 1307, 1317, 1341, 1345, 1362, 1386, 1389, 1401, 1409, 1420, 1445, 1482, 1491, 1493, 1495, 1509, 1512, 1531, 1554, 1608, 1625, 1651, 1659, 3027, 3034, 3036, 3072, 3079, 3101, 3110, 3114, 3117, 3141, 3166, 3170, 3172, 3175, 3190, 3195, 3204, 3862, 3895
Zero-point energy: 200.1 kcal/mol
Entropy at 298.15 K (vibrations below 60 cm^-1 counted as 60): 569.3 J/(mol K)
Rotational constants (GHz): 0.710, 0.197, 0.183

CC(C)c1ccccc1N(C)C/N=C(/[C@@H]1CCOC1)C(C)(C)C, C20H32N2O:

Harmonic vibrations (cm^-1): 4, 19, 33, 44, 55, 70, 80, 95, 106, 122, 149, 161, 164, 193, 213, 225, 227, 240, 251, 258, 265, 270, 287, 301, 310, 329, 340, 348, 384, 387, 402, 420, 455, 474, 521, 534, 549, 568, 588, 598, 654, 677, 713, 726, 767, 782, 792, 795, 849, 870, 883, 912, 923, 931, 932, 948, 953, 960, 961, 966, 972, 980, 994, 998, 1022, 1035, 1046, 1054, 1055, 1088, 1095, 1103, 1118, 1126, 1141, 1149, 1156, 1176, 1180, 1183, 1203, 1213, 1226, 1238, 1240, 1248, 1261, 1267, 1282, 1300, 1305, 1312, 1315, 1356, 1365, 1365, 1378, 1388, 1394, 1400, 1403, 1407, 1412, 1420, 1436, 1450, 1477, 1482, 1488, 1489, 1492, 1493, 1496, 1498, 1499, 1509, 1511, 1512, 1518, 1527, 1529, 1530, 1534, 1540, 1623, 1646, 1700, 2994, 3006, 3026, 3031, 3031, 3032, 3034, 3034, 3039, 3070, 3075, 3078, 3082, 3084, 3094, 3100, 3100, 3101, 3104, 3108, 3109, 3111, 3116, 3127, 3128, 3130, 3133, 3158, 3170, 3183, 3198, 3208
Zero-point energy: 307.9 kcal/mol
Entropy at 298.15 K (vibrations below 60 cm^-1 counted as 60): 689.1 J/(mol K)
Rotational constants (GHz): 0.356, 0.189, 0.161